Conformers of C#C[C@H]1CC[C@@H](S(C)(=O)=O)[C@H](O)C1, calculated (isolated molecules, atoms numbered as in the SMILES, hydrogens last, machine-learned potential, ±0.004 eV)

conformer: shape, ΔE (eV)
1: C5-C6-S7-C8 57°; C6-C11-O12-H25 49°; C2 on C3 axial; S7 on C6 equatorial; O12 on C11 equatorial; hydrogen bond O12-H···O10 1.92 Å, 0.000
2: C5-C6-S7-C8 -73°; C6-C11-O12-H25 56°; C2 on C3 axial; S7 on C6 equatorial; O12 on C11 equatorial; hydrogen bond O12-H···O9 1.95 Å, 0.029
3: C5-C6-S7-C8 -162°; C6-C11-O12-H25 171°; C2 on C3 axial; S7 on C6 equatorial; O12 on C11 equatorial, 0.082
4: C5-C6-S7-C8 -64°; C6-C11-O12-H25 176°; C2 on C3 equatorial; S7 on C6 axial; O12 on C11 axial, 0.190
5: C5-C6-S7-C8 -73°; C6-C11-O12-H25 63°; hydrogen bond O12-H···O10 2.09 Å, 0.230